Reaction enthalpies from bond strengths, calculated (gas phase, 298.15 K, bond dissociation enthalpies in kJ/mol, ±3 kJ/mol)

CC(=O)CCOCCC(=O)O + hydrogen peroxide, OO → O=C(O)CCOCCO + acetic acid, CC(=O)O
Broken: C-C in CC(=O)CCOCCC(=O)O 356.6, O-O in hydrogen peroxide, OO 209.5
Formed: C-O in O=C(O)CCOCCO 407.9, C-O in acetic acid, CC(=O)O 457.5
ΔH = 566.1 - 865.4 = -299.3 kJ/mol

CC(=O)CCOCc1ccc(C(F)(F)F)cc1 + chloromethane, CCl → Cc1ccc(C(F)(F)F)cc1 + CC(=O)CCOCCl
Broken: C-C in CC(=O)CCOCc1ccc(C(F)(F)F)cc1 421.4, C-Cl in chloromethane, CCl 349.7
Formed: C-C in Cc1ccc(C(F)(F)F)cc1 434.9, C-Cl in CC(=O)CCOCCl 351.3
ΔH = 771.1 - 786.2 = -15.1 kJ/mol